Torsional profiles of CC(=O)/C=C/F, calculated (gas phase, the rest relaxed at each angle, atoms numbered as in the SMILES, hydrogens last, ±0.1 kcal/mol):

C1-C2-C4-C5 angle (degrees): relative energy (kcal/mol)
-150: 0.8
-120: 3.5
-90: 6.2
-60: 4.0
-30: 1.2
0: 0.0
30: 1.2
60: 4.0
90: 6.2
120: 3.5
150: 0.8
180: 0.0